Electron affinities of radicals (calculated, gas phase, 298.15 K, ±2 kJ/mol):

{"radical": "[CH2]C(=O)c1cc(CC)no1", "anion": "[CH2-]C(=O)c1cc(CC)no1", "electron_affinity_kj_per_mol": 227.2}